## Geometry and vibrations (calculated, isolated molecules, Å, at the energy minimum)

### N[C@@H]1CC[C@@H](C(F)F)NC[C@H]1O[C@H]1C[C@H]2CCO[C@@H]2N1, C13H23F2N3O2

43
N[C@@H]1CC[C@@H](C(F)F)NC[C@H]1O[C@H]1C[C@H]2CCO[C@@H]2N1 C13H23F2N3O2
H -2.054 2.865 0.582
C 2.339 -0.819 -2.315
H -3.528 0.263 1.089
C -0.847 0.200 2.008
H -1.956 0.102 -0.702
H 4.028 -1.134 -1.161
C 3.809 -1.786 -3.717
C -3.397 1.328 1.301
F -4.859 0.823 3.686
O 3.181 -0.523 -3.406
H 4.860 -1.580 -3.909
H -1.046 1.386 3.671
H 3.363 -2.203 -4.621
O 0.264 -0.579 0.067
H -3.048 2.529 3.047
H 4.530 -3.270 -2.250
H 0.349 1.394 0.714
N 1.986 0.237 -1.409
C 3.164 -1.735 -1.456
H -1.541 -0.646 1.934
H 1.164 0.757 -1.706
H -4.394 1.763 1.285
H 1.449 -1.350 -2.700
C -0.371 0.575 0.609
H 0.026 -0.169 2.545
N -0.795 1.598 -1.539
N -1.386 1.349 2.723
C -2.527 1.953 0.211
F -3.067 0.816 4.939
H 2.734 -2.201 0.662
H -3.166 2.244 -0.625
C 1.660 -0.458 -0.148
C 3.612 -2.740 -2.496
H -1.440 1.657 -2.316
C -3.521 0.583 3.675
C -1.461 1.018 -0.368
H 2.084 0.100 0.692
H 1.424 -2.569 -0.469
C 2.249 -1.889 -0.259
H -3.367 -0.475 3.458
H 2.833 -3.473 -2.702
H -0.512 2.549 -1.329
C -2.827 1.515 2.703

Frequencies (harmonic, cm-1): 17, 35, 47, 65, 77, 92, 106, 117, 158, 203, 207, 237, 268, 277, 286, 308, 332, 337, 354, 398, 407, 440, 469, 490, 517, 530, 557, 576, 610, 616, 632, 645, 682, 728, 780, 832, 863, 884, 886, 900, 920, 927, 955, 971, 983, 1003, 1010, 1031, 1050, 1061, 1065, 1087, 1094, 1106, 1112, 1113, 1134, 1140, 1153, 1166, 1168, 1170, 1187, 1189, 1198, 1212, 1216, 1238, 1255, 1262, 1281, 1296, 1299, 1304, 1319, 1328, 1334, 1348, 1360, 1368, 1369, 1382, 1387, 1395, 1402, 1407, 1414, 1422, 1434, 1439, 1440, 1484, 1487, 1498, 1504, 1509, 1513, 1514, 1530, 1656, 2893, 2997, 3009, 3018, 3025, 3030, 3039, 3040, 3041, 3044, 3063, 3065, 3078, 3086, 3090, 3098, 3106, 3124, 3127, 3448, 3482, 3573, 3578
Zero-point energy: 985 kJ/mol
Entropy at 298.15 K (vibrations below 60 cm^-1 counted as 60): 583.4 J/(mol K)
Rotational constants (GHz): 0.955, 0.125, 0.116

### N[C@@H]1CC[C@H](C(F)F)NC[C@@H]1O[C@@H]1C[C@@H]2CCO[C@H]2N1, C13H23F2N3O2

43
N[C@@H]1CC[C@H](C(F)F)NC[C@@H]1O[C@@H]1C[C@@H]2CCO[C@H]2N1 C13H23F2N3O2
H 1.078 5.717 0.375
C -0.189 3.130 0.085
C 0.232 -3.391 1.757
H 0.347 -1.846 -2.113
C -0.748 -1.077 -0.476
C -1.012 -2.523 1.590
H -1.877 2.244 0.725
H 0.400 0.466 1.540
H 0.934 -2.844 2.389
C 0.936 -3.796 0.468
H -0.041 -4.303 2.290
C 0.033 -2.208 -1.136
H -1.287 2.199 -2.877
H -1.467 -2.428 2.577
F 2.047 -5.571 1.541
H 0.864 2.823 -0.006
H 1.128 4.638 -1.736
H 0.337 -4.557 -0.057
H -1.746 3.857 -1.098
H -2.111 0.935 -1.018
H -1.581 -0.482 1.386
H 1.262 -0.872 1.190
C 2.256 -4.447 0.812
O -0.231 0.143 -1.005
H -1.750 -3.023 0.953
H 0.378 2.018 -2.308
C -1.072 1.257 -0.895
C 0.110 4.856 -1.414
F 2.903 -4.830 -0.328
C -0.697 3.583 -1.258
N 0.443 -0.536 1.683
H -0.317 5.592 -2.091
H 2.924 -3.790 1.368
H 1.914 -2.938 -1.072
H -0.651 -3.051 -1.302
H -0.632 6.154 0.217
N 1.215 -2.656 -0.399
C -0.640 2.269 -2.007
C -0.744 -1.105 1.065
O -0.295 4.253 0.913
C 0.097 5.360 0.063
N -0.956 1.947 0.421
H -1.792 -1.168 -0.811

Frequencies (harmonic, cm-1): 23, 30, 53, 60, 79, 108, 123, 160, 179, 190, 209, 236, 260, 282, 300, 325, 351, 364, 383, 419, 434, 450, 458, 476, 541, 565, 595, 598, 614, 632, 654, 682, 722, 797, 819, 833, 835, 864, 888, 915, 915, 922, 932, 936, 969, 975, 980, 1003, 1009, 1042, 1058, 1071, 1080, 1109, 1123, 1132, 1139, 1153, 1160, 1168, 1172, 1183, 1192, 1200, 1201, 1220, 1235, 1240, 1258, 1276, 1277, 1296, 1304, 1305, 1322, 1334, 1344, 1356, 1364, 1367, 1370, 1383, 1391, 1395, 1399, 1406, 1417, 1420, 1432, 1437, 1443, 1462, 1483, 1492, 1496, 1499, 1505, 1524, 1531, 1666, 2948, 2950, 2958, 2982, 3015, 3016, 3020, 3048, 3050, 3058, 3067, 3069, 3083, 3097, 3098, 3102, 3106, 3130, 3132, 3488, 3500, 3545, 3568
Zero-point energy: 987 kJ/mol
Entropy at 298.15 K (vibrations below 60 cm^-1 counted as 60): 573.8 J/(mol K)
Rotational constants (GHz): 0.887, 0.131, 0.128

### Cc1nnc([C@@H](SC(N)=O)n2nnnc2C)s1, C7H9N7OS2

26
Cc1nnc([C@@H](SC(N)=O)n2nnnc2C)s1 C7H9N7OS2
C -1.144 -1.021 -1.932
S -0.747 1.970 0.473
H 4.700 -1.262 2.710
C 4.553 -0.577 1.879
N 0.928 -0.943 1.816
H -1.662 -2.599 -0.603
H 5.113 -0.933 1.017
N 0.158 0.010 -3.283
N -0.432 -0.092 -1.261
C -0.405 0.219 0.150
O -3.118 0.837 0.083
N -0.787 -0.964 -3.197
H -2.925 -1.382 -0.835
H 4.937 0.404 2.153
H -2.565 3.935 0.246
C -2.136 -1.943 -1.332
C -2.527 1.880 0.240
H -2.561 -2.549 -2.126
N 0.383 0.538 -2.132
N -3.112 3.096 0.295
S 2.443 0.407 0.270
C 3.095 -0.512 1.581
H -1.191 -0.356 0.631
C 0.899 -0.154 0.784
H -4.096 3.143 0.097
N 2.199 -1.152 2.275

Frequencies (harmonic, cm-1): 26, 34, 46, 55, 65, 89, 95, 125, 140, 164, 183, 196, 253, 261, 274, 319, 344, 369, 406, 459, 478, 493, 572, 595, 634, 661, 670, 676, 686, 692, 708, 730, 803, 828, 839, 998, 1003, 1023, 1062, 1080, 1097, 1104, 1105, 1140, 1202, 1215, 1262, 1285, 1306, 1310, 1376, 1415, 1418, 1451, 1478, 1490, 1494, 1501, 1518, 1527, 1575, 1628, 1766, 3056, 3058, 3128, 3128, 3134, 3159, 3170, 3598, 3734
Zero-point energy: 478 kJ/mol
Entropy at 298.15 K (vibrations below 60 cm^-1 counted as 60): 564.9 J/(mol K)
Rotational constants (GHz): 0.570, 0.293, 0.240

### C=Cc1ccc2nc(Cl)[nH]c2c1, C9H7ClN2

19
C=Cc1ccc2nc(Cl)[nH]c2c1 C9H7ClN2
H -3.018 -1.687 0.046
N -0.346 -2.685 1.480
H -0.423 2.567 -1.652
C 1.292 -0.854 0.914
C 1.418 0.347 0.244
C 0.479 2.219 -1.161
H 1.564 3.897 -1.808
C 0.340 0.941 -0.450
N -2.078 -1.768 0.385
H 2.516 2.690 -0.794
Cl -2.623 -4.076 1.584
C 1.581 2.970 -1.256
C -0.902 0.311 -0.472
C -1.593 -2.793 1.147
C -1.021 -0.897 0.205
C 0.048 -1.487 0.894
H -1.734 0.757 -1.000
H 2.124 -1.298 1.441
H 2.375 0.848 0.251

Frequencies (harmonic, cm-1): 29, 94, 162, 185, 262, 270, 348, 351, 415, 436, 458, 490, 558, 582, 648, 682, 708, 763, 774, 835, 844, 871, 920, 958, 971, 984, 1014, 1042, 1141, 1163, 1203, 1247, 1305, 1326, 1336, 1367, 1416, 1461, 1485, 1520, 1540, 1623, 1674, 1682, 3149, 3161, 3185, 3198, 3215, 3248, 3680
Zero-point energy: 371 kJ/mol
Entropy at 298.15 K (vibrations below 60 cm^-1 counted as 60): 409.9 J/(mol K)
Rotational constants (GHz): 3.361, 0.387, 0.347

### C#C[C@@]1(Br)CC[C@@H](Br)CS[C@@H](S)C1, C9H12Br2S2

25
C#C[C@@]1(Br)CC[C@@H](Br)CS[C@@H](S)C1 C9H12Br2S2
H -0.049 4.492 1.312
C 0.859 1.266 -0.311
C 0.217 3.576 0.845
C -0.838 -2.027 0.207
H 0.529 -0.229 -2.767
H 2.133 0.842 1.326
C 1.379 0.298 0.760
H -0.663 1.661 -1.744
H -0.605 0.439 1.669
H -1.719 -1.410 0.028
H -1.600 -1.647 -3.515
H -1.179 -3.057 0.277
C -0.127 -1.652 1.498
S 0.244 -1.958 -1.246
S -1.864 -0.509 -2.864
H 1.877 -0.537 0.275
H -1.182 0.667 -0.406
H 0.732 -2.304 1.640
Br 2.352 1.596 -1.569
C -0.245 -0.400 -2.021
Br -1.343 -2.148 2.964
H 0.644 -0.124 2.738
C 0.278 -0.201 1.715
C -0.365 0.819 -1.116
C 0.535 2.547 0.305

Frequencies (harmonic, cm-1): 45, 54, 89, 112, 122, 143, 167, 189, 212, 235, 244, 272, 276, 282, 329, 378, 380, 402, 426, 486, 549, 638, 657, 658, 665, 700, 753, 761, 810, 832, 858, 881, 945, 953, 1033, 1042, 1074, 1116, 1133, 1165, 1174, 1196, 1201, 1245, 1278, 1286, 1301, 1341, 1363, 1377, 1392, 1401, 1464, 1479, 1492, 1506, 2169, 2711, 3044, 3055, 3068, 3077, 3087, 3094, 3101, 3110, 3128, 3140, 3459
Zero-point energy: 495 kJ/mol
Entropy at 298.15 K (vibrations below 60 cm^-1 counted as 60): 521.5 J/(mol K)
Rotational constants (GHz): 0.488, 0.207, 0.172

### C#C[C@@]1(Br)CC[C@@H](Br)CS[C@H](S)C1, C9H12Br2S2

25
C#C[C@@]1(Br)CC[C@@H](Br)CS[C@H](S)C1 C9H12Br2S2
H -1.135 0.861 2.071
C -0.129 0.642 1.714
H -4.540 -0.397 1.014
C -0.714 -0.552 -1.309
H 0.929 1.998 3.348
Br -0.838 -3.133 -0.127
H 2.542 0.515 -2.038
H 0.823 -0.953 -2.757
H 2.348 2.225 -0.395
H 0.948 -1.046 0.912
C 1.705 1.355 -0.280
C 0.759 -0.613 -1.725
C 1.544 0.688 -1.638
C -3.537 -0.622 0.747
H -1.062 0.479 -1.303
S 0.187 1.948 0.507
H 1.293 -1.364 -1.135
Br 0.788 1.993 -2.896
C -0.070 -0.798 1.210
S 1.022 0.682 3.135
H 2.204 0.677 0.416
H -1.328 -1.086 -2.031
C -2.405 -0.897 0.436
H -0.310 -1.444 2.056
C -1.024 -1.158 0.067

Frequencies (harmonic, cm-1): 60, 72, 85, 92, 111, 126, 149, 176, 203, 240, 252, 297, 305, 332, 360, 381, 404, 443, 459, 505, 533, 624, 636, 657, 663, 688, 741, 764, 796, 838, 866, 894, 909, 980, 993, 1030, 1076, 1107, 1124, 1165, 1178, 1206, 1228, 1251, 1258, 1279, 1307, 1338, 1363, 1372, 1386, 1408, 1457, 1476, 1486, 1501, 2170, 2711, 3035, 3045, 3060, 3077, 3088, 3090, 3099, 3111, 3114, 3125, 3459
Zero-point energy: 495 kJ/mol
Entropy at 298.15 K (vibrations below 60 cm^-1 counted as 60): 520.5 J/(mol K)
Rotational constants (GHz): 0.428, 0.249, 0.190